## Isomers, computed (gas phase, 298.15 K)

### C2H5NS (±0.9 kJ/mol)

isomer: relative enthalpy (kJ/mol)
SN1CC1: 130.6
NCC=S: 29.6
C/N=C\S: 14.9
N/C=C\S: 0.0

### C5H5BrO4 (±1.9 kJ/mol)

O=C(Br)/C=C/[C@H](O)C(=O)O: 47.8
O=C(O)/C=C/C(=O)OCBr: 39.6
O=C(Br)CCC(=O)C(=O)O: 4.0
CC(=O)OC(=O)CC(=O)Br: 0.0

### C11H16F4N4 (±1.2 kJ/mol)

N#C[C@]12CNN[C@]1(CNC(F)F)CC[C@H](C(F)F)C2: 26.6
N#C[C@]12CNN[C@]1(CNC(F)F)CC[C@@H](C(F)F)C2: 15.7
N#C[C@]12CNN[C@@]1(CNC(F)F)CC[C@H](C(F)F)C2: 7.2
N#C[C@]12CNN[C@@]1(CNC(F)F)CC[C@@H](C(F)F)C2: 0.0

### C13H13NO (±1 kJ/mol)

C=C(CO/C=C/C#CC)c1ccncc1: 3.3
C=C(CO/C=C\C#CC)c1ccncc1: 0.0

### C8H14O3S (±0.9 kJ/mol)

CS(=O)(=O)[C@H]1CO[C@H](C2CC2)C1: 0.6
CS(=O)(=O)[C@H]1CO[C@@H](C2CC2)C1: 0.0

### C8H8BrN3O3 (±1 kJ/mol)

O=C[C@H]1C[C@@H](Br)O[C@H]1C(=O)c1nc[nH]n1: 11.5
O=C[C@H]1C[C@H](Br)O[C@H]1C(=O)c1nc[nH]n1: 4.2
O=C[C@H]1C[C@@H](Br)O[C@@H]1C(=O)c1nc[nH]n1: 0.4
O=C[C@H]1C[C@H](Br)O[C@@H]1C(=O)c1nc[nH]n1: 0.0

### C10H12O2 (±0.9 kJ/mol)

C=C(C)/C(O)=C\C(=O)CC#CC: 57.9
C=C(C)/C(O)=C/C(=O)CC#CC: 0.0

### C11H14O (±0.9 kJ/mol)

CCO/C=C\Cc1ccccc1: 3.7
CCO/C=C/Cc1ccccc1: 0.0